## Bonds broken and formed (computed, gas phase, 298.15 K, bond dissociation enthalpies in kJ/mol, ±2 kJ/mol)

COC(=O)c1cccc(O)n1 + O (water) → Oc1cccc(O)n1 + COC=O (methyl formate)
Broken: C-C in COC(=O)c1cccc(O)n1 424, O-H in O (water) 496
Formed: C-O in Oc1cccc(O)n1 482, C-H in COC=O (methyl formate) 416
ΔH = 920 - 898 = 22 kJ/mol

COC(=O)c1cccc(OC(C)=O)n1 + ClCl (chlorine) → COC(=O)c1cccc(OC(=O)CCl)n1 + Cl (hydrogen chloride)
Broken: C-H in COC(=O)c1cccc(OC(C)=O)n1 413, Cl-Cl in ClCl (chlorine) 242
Formed: C-Cl in COC(=O)c1cccc(OC(=O)CCl)n1 318, H-Cl in Cl (hydrogen chloride) 431
ΔH = 655 - 749 = -94 kJ/mol